Addition of bromine to the C=C bond with BrBr by substituent, calculated (isolated molecules, 298.15 K, ±3 kJ/mol)

substituent      molecule                         product                               reaction enthalpy (kJ/mol)
4-methoxyphenyl  COc1ccc(C2C=CC=C2)cc1            COc1ccc(C2C=CC(Br)C2Br)cc1            -108.9
cyano            N#CC1C=CC=C1                     N#CC1C=CC(Br)C1Br                     -98.2
trimethylsilyl   C[Si](C)(C)C1C=CC=C1             C[Si](C)(C)C1C=CC(Br)C1Br             -87.3
methylthio       CSC1C=CC=C1                      CSC1C=CC(Br)C1Br                      -104.3
dihydroxyboryl   OB(O)C1C=CC=C1                   OB(O)C1C=CC(Br)C1Br                   -93.9
nitro            O=[N+]([O-])C1C=CC=C1            O=[N+]([O-])C1C=CC(Br)C1Br            -111.5
2-thienyl        C1=CC(c2cccs2)C=C1               BrC1C=CC(c2cccs2)C1Br                 -109.3
methoxy          COC1C=CC=C1                      COC1C=CC(Br)C1Br                      -118.9
hydroxymethyl    OCC1C=CC=C1                      OCC1C=CC(Br)C1Br                      -109.9
4-nitrophenyl    O=[N+]([O-])c1ccc(C2C=CC=C2)cc1  O=[N+]([O-])c1ccc(C2C=CC(Br)C2Br)cc1  -104.1
difluoromethyl   FC(F)C1C=CC=C1                   FC(F)C1C=CC(Br)C1Br                   -101.7
phenyl           C1=CC(c2ccccc2)C=C1              BrC1C=CC(c2ccccc2)C1Br                -107.5
methoxymethyl    COCC1C=CC=C1                     COCC1C=CC(Br)C1Br                     -109.6
ethyl            CCC1C=CC=C1                      CCC1C=CC(Br)C1Br                      -109.7
benzyl           C1=CC(Cc2ccccc2)C=C1             BrC1C=CC(Cc2ccccc2)C1Br               -112.0
4-pyridyl        C1=CC(c2ccncc2)C=C1              BrC1C=CC(c2ccncc2)C1Br                -105.1
bromo            BrC1C=CC=C1                      BrC1C=CC(Br)C1Br                      -109.3
2-hydroxyethyl   OCCC1C=CC=C1                     OCCC1C=CC(Br)C1Br                     -107.4
4-aminophenyl    Nc1ccc(C2C=CC=C2)cc1             Nc1ccc(C2C=CC(Br)C2Br)cc1             -109.7
mercapto         SC1C=CC=C1                       SC1C=CC(Br)C1Br                       -111.0